Tautomeric equilibria, computed (isolated molecules, 298.15 K, ±0.5 kcal/mol)

tautomer A: tautomer B; ΔH (A to B) (kcal/mol); ΔG (A to B) (kcal/mol)
- CC1CCC(=C(O)O)CC1: CC1CCC(C(=O)O)CC1; -25.9; -25.2
- CN1CCOC(=C(O)O)C1: CN1CCOC(C(=O)O)C1; -24.6; -23.7
- CC(=O)OC=C(O)OP(=O)(O)O: CC(=O)OCC(=O)OP(=O)(O)O; -23.7; -22.8
- C=C(O)OC=C(O)OP(=O)(O)O: CC(=O)OCC(=O)OP(=O)(O)O; -51.7; -50.6
- C=C(O)OCC(=O)OP(=O)(O)O: CC(=O)OCC(=O)OP(=O)(O)O; -28.7; -28.0
- C#CCN(C)C(O)=CCl: C#CCN(C)C(=O)CCl; -18.7; -19.5
- C=CN1CCC(S)C=C1O: C=CN1CCC(S)CC1=O; -20.4; -20.5
- C=C(O)OC(C)c1ccc(C)cc1: CC(=O)OC(C)c1ccc(C)cc1; -25.6; -26.2
- N#Cc1ccc(C2=C(O)C(C3CC3)CC2)cc1: N#Cc1ccc(C2CCC(C3CC3)C2=O)cc1; -3.5; -3.1
- N#Cc1ccc(C2CCC(C3CC3)=C2O)cc1: N#Cc1ccc(C2CCC(C3CC3)C2=O)cc1; -7.1; -6.4
- C=C(O)c1ncccc1OC: COc1cccnc1C(C)=O; -5.0; -5.9
- COC(O)=C1CCCCC1C(N)=O: COC(=O)C1CCCCC1C(N)=O; -28.5; -27.7
- COC(O)=C1CCCCC1C(=N)O: COC(=O)C1CCCCC1C(N)=O; -41.3; -41.1
- COC(O)=C1CCCCC1=C(N)O: COC(=O)C1CCCCC1C(N)=O; -48.1; -47.9
- COC(=O)C1CCCCC1C(=N)O: COC(=O)C1CCCCC1C(N)=O; -13.2; -13.2
- CC(C)(C)COC(O)=C(O)F: CC(C)(C)COC(=O)C(O)F; -34.1; -33.7
- CC(C)(C)COC(O)C(=O)F: CC(C)(C)COC(=O)C(O)F; -7.5; -7.0
- CC(=O)Oc1csc(=N)[nH]1: CC(=O)Oc1csc(N)n1; -11.2; -10.9
- C=C(O)Oc1csc(=N)[nH]1: CC(=O)Oc1csc(N)n1; -37.2; -37.1
- C=C(O)Oc1csc(N)n1: CC(=O)Oc1csc(N)n1; -24.0; -24.8
- COc1cccc(N=C(O)Cc2ccccc2)c1: COc1cccc(NC(=O)Cc2ccccc2)c1; -11.4; -12.0
- COc1cccc(NC(O)=Cc2ccccc2)c1: COc1cccc(NC(=O)Cc2ccccc2)c1; -21.4; -21.7